A distorted molecule, calculated positions (Å), displacements from the relaxed shape (Å), forces (kJ/mol/Å, ±0.9) and work on the way back, half of force times distance (kJ/mol). Atoms in the order of the SMILES, hydrogens last

# CS/C=C/C=C/C=O

{"atoms": ["C", "S", "C", "C", "C", "C", "C", "O", "H", "H", "H", "H", "H", "H", "H", "H"],
 "positions": [[3.394, -1.083, -0.587], [1.71, -1.984, -0.746], [0.718, -0.584, -0.296], [-0.493, -0.578, -0.315], [-1.1, 0.632, 0.242], [-2.489, 0.544, 0.318], [-3.174, 1.741, 0.623], [-4.423, 2.003, 0.862], [3.574, -0.365, -1.288], [3.704, -0.995, 0.482], [4.063, -1.916, -1.054], [1.367, 0.389, 0.026], [-0.961, -1.469, -0.388], [-0.703, 1.409, 0.569], [-3.186, -0.312, -0.062], [-2.665, 2.781, 1.119]],
 "displacements": [[-0.115, 0.094, 0.073], [-0.15, -0.106, 0.096], [-0.181, -0.03, -0.031], [-0.047, -0.001, -0.111], [0.108, 0.09, -0.043], [0.063, -0.03, -0.049], [0.061, -0.019, -0.249], [0.017, 0.137, -0.113], [-0.05, -0.071, -0.006], [-0.011, -0.055, 0.101], [-0.143, 0.024, -0.06], [-0.077, 0.062, -0.032], [0.028, -0.011, 0.139], [-0.053, -0.009, -0.036], [-0.02, -0.047, -0.127], [-0.095, 0.189, -0.049]],
 "forces": [[36.2, -554.4, 86.8], [149.8, 189.3, 38.0], [1210.4, 135.2, 14.3], [-645.8, 364.8, 202.3], [-767.5, -868.3, -338.9], [9.0, -49.1, -142.9], [-387.0, 561.6, 462.9], [311.2, -226.2, -182.5], [-26.7, 256.7, -115.7], [-44.6, 45.7, -109.0], [-81.7, 102.8, 111.8], [-150.0, -237.5, -88.7], [-225.8, -219.8, -71.1], [399.9, 640.0, 239.9], [173.5, 136.1, 75.3], [39.0, -277.1, -182.7]],
 "work": [[25.0], [19.4], [111.8], [-3.8], [73.2], [-4.5], [74.8], [2.5], [8.1], [6.5], [-3.7], [0.2], [6.9], [17.8], [9.7], [23.6]]}

Sum of the work: 367.5 kJ/mol. Energy above the relaxed shape: 366.1 kJ/mol